Effects of one substituent (calculated, gas phase, 298.15 K, ±0.02 eV):

Bond dissociation enthalpy:

substituent	molecule	product	bond dissociation enthalpy (eV)
dihydroxyboryl	CS(=O)(=O)COCOCB(O)O	CS(=O)(=O)COC[O] + [CH2]B(O)O	3.478
cyclopropyl	CS(=O)(=O)COCOCC1CC1	CS(=O)(=O)COC[O] + [CH2]C1CC1	3.557
H	COCOCS(C)(=O)=O	[CH3] + CS(=O)(=O)COC[O]	3.591
difluoromethyl	CS(=O)(=O)COCOCC(F)F	CS(=O)(=O)COC[O] + [CH2]C(F)F	3.594
propargyl	C#CCCOCOCS(C)(=O)=O	C#CC[CH2] + CS(=O)(=O)COC[O]	3.676
isopropyl	CC(C)COCOCS(C)(=O)=O	[CH2]C(C)C + CS(=O)(=O)COC[O]	3.695
2-hydroxyethyl	CS(=O)(=O)COCOCCCO	CS(=O)(=O)COC[O] + [CH2]CCO	3.717
benzyl	CS(=O)(=O)COCOCCc1ccccc1	CS(=O)(=O)COC[O] + [CH2]Cc1ccccc1	3.733
fluoro	CS(=O)(=O)COCOCF	CS(=O)(=O)COC[O] + [CH2]F	3.968

Proton affinity:

substituent	molecule	product	proton affinity (eV)
cyano	N#CN1CCN(CN)CC1	N#CN1CC[NH+](CN)CC1	9.616
nitro	NCN1CCN([N+](=O)[O-])CC1	NC[NH+]1CCN([N+](=O)[O-])CC1	9.659
formyl	NCN1CCN(C=O)CC1	NC[NH+]1CCN(C=O)CC1	9.796
fluoro	NCN1CCN(F)CC1	NC[NH+]1CCN(F)CC1	9.837
chloro	NCN1CCN(Cl)CC1	NC[NH+]1CCN(Cl)CC1	9.869
carboxy	NCN1CCN(C(=O)O)CC1	NC[NH+]1CCN(C(=O)O)CC1	9.889
bromo	NCN1CCN(Br)CC1	NC[NH+]1CCN(Br)CC1	9.900
methoxycarbonyl	COC(=O)N1CCN(CN)CC1	COC(=O)N1CC[NH+](CN)CC1	9.974
mercapto	NCN1CCN(S)CC1	NC[NH+]1CCN(S)CC1	9.976
acetoxy	CC(=O)ON1CCN(CN)CC1	CC(=O)ON1CC[NH+](CN)CC1	9.991
carbamoyl	NCN1CCN(C(N)=O)CC1	NC[NH+]1CCN(C(N)=O)CC1	10.025
vinyl	C=CN1CCN(CN)CC1	C=CN1CC[NH+](CN)CC1	10.039
methylthio	CSN1CCN(CN)CC1	CSN1CC[NH+](CN)CC1	10.067
methoxy	CON1CCN(CN)CC1	CON1CC[NH+](CN)CC1	10.102
phenyl	NCN1CCN(c2ccccc2)CC1	NC[NH+]1CCN(c2ccccc2)CC1	10.109
methyl	CN1CCN(CN)CC1	CN1CC[NH+](CN)CC1	10.154
cyclopropyl	NCN1CCN(C2CC2)CC1	NC[NH+]1CCN(C2CC2)CC1	10.183
benzyl	NCN1CCN(Cc2ccccc2)CC1	NC[NH+]1CCN(Cc2ccccc2)CC1	10.220
isopropyl	CC(C)N1CCN(CN)CC1	CC(C)N1CC[NH+](CN)CC1	10.230
tert-butyl	CC(C)(C)N1CCN(CN)CC1	CC(C)(C)N1CC[NH+](CN)CC1	10.258